Reaction enthalpies from bond strengths (calculated, gas phase, 298.15 K, bond dissociation enthalpies in kcal/mol, ±0.6 kcal/mol)

COc1ccc(C(O)(CN)OC)cc1 + [H][H] -> COc1ccc(C(O)OC)cc1 + CN; broken C-C in COc1ccc(C(O)(CN)OC)cc1 78.2, H-H in [H][H] 104.1; formed C-H in COc1ccc(C(O)OC)cc1 88.4, C-H in CN 92.7; ΔH 182.3 - 181.1 = 1.2 kcal/mol

C#CC(O)C(C)=O + O -> CO + C#CC(O)C=O; broken C-C in C#CC(O)C(C)=O 88.7, O-H in O 118.6; formed C-O in CO 91.8, C-H in C#CC(O)C=O 92.3; ΔH 207.3 - 184.1 = 23.2 kcal/mol

C#CCC(=O)C(O)c1ccc(F)cc1 + [H][H] -> F + C#CCC(=O)C(O)c1ccccc1; broken F-C in C#CCC(=O)C(O)c1ccc(F)cc1 126.6, H-H in [H][H] 104.1; formed F-H in F 136.3, C-H in C#CCC(=O)C(O)c1ccccc1 113.0; ΔH 230.7 - 249.3 = -18.6 kcal/mol